Computed tautomers (isolated molecules, 298.15 K, ±0.5 kcal/mol)

tautomer A: tautomer B; ΔH (A to B) (kcal/mol); ΔG (A to B) (kcal/mol); B at equilibrium (%)
- Nc1nc(=O)[nH]cc1C1CO1: N=c1nc(O)[nH]cc1C1CO1; 13.5; 13.5; <1
- Nc1nc(=O)[nH]cc1C1CO1: N=c1[nH]c(O)ncc1C1CO1; 11.8; 11.9; <1
- Nc1nc(=O)[nH]cc1C1CO1: N=c1[nH]c(=O)[nH]cc1C1CO1; 0.6; 0.5; 29
- Nc1nc(=O)[nH]cc1C1CO1: Nc1[nH]c(=O)ncc1C1CO1; 6.3; 6.2; <1
- Nc1nc(=O)[nH]cc1C=O: N=C1NC(=O)N=CC1=CO; 12.3; 12.7; <1
- Nc1nc(=O)[nH]cc1C=O: NC1=NC(=O)N=CC1C=O; 31.3; 29.9; <1
- Nc1nc(=O)[nH]cc1C=O: N=C1N=C(O)N=CC1C=O; 38.4; 37.6; <1
- Nc1nc(=O)[nH]cc1CCl: N=c1[nH]c(=O)[nH]cc1CCl; 1.7; 1.5; 8
- Nc1nc(=O)[nH]cc1CCl: N=c1nc(O)[nH]cc1CCl; 13.9; 13.7; <1
- Nc1nc(=O)[nH]cc1CCl: Nc1[nH]c(=O)ncc1CCl; 6.5; 6.4; <1
- Nc1nc(=O)[nH]cc1CCl: N=c1[nH]c(O)ncc1CCl; 14.0; 14.0; <1
- Nc1nc(=O)[nH]cc1Cc1ccccc1: N=c1[nH]c(O)ncc1Cc1ccccc1; 11.7; 11.8; <1
- Nc1nc(=O)[nH]cc1Cc1ccccc1: N=c1nc(O)[nH]cc1Cc1ccccc1; 14.2; 13.9; <1
- Nc1nc(=O)[nH]cc1Cc1ccccc1: Nc1[nH]c(=O)ncc1Cc1ccccc1; 7.0; 6.9; <1
- Nc1nc(=O)[nH]cc1Cc1ccccc1: Nc1nc(O)ncc1Cc1ccccc1; -1.1; -0.9; 82
- Nc1nc(=O)[nH]cc1F: Nc1nc(O)ncc1F; -2.3; -1.5; 93
- Nc1nc(=O)[nH]cc1F: N=c1[nH]c(=O)[nH]cc1F; 0.7; 1.3; 10
- Nc1nc(=O)[nH]cc1F: Nc1[nH]c(=O)ncc1F; 8.5; 8.9; <1
- Nc1nc(=O)[nH]cc1F: N=c1nc(O)[nH]cc1F; 15.8; 16.4; <1
- Nc1nc(=O)[nH]cc1O: NC1=NC(=O)NCC1=O; 3.7; 3.8; <1
- Nc1nc(=O)[nH]cc1O: N=C1NC(O)=NCC1=O; 11.8; 12.3; <1
- Nc1nc(=O)[nH]cc1O: N=c1[nH]c(O)ncc1O; 6.9; 8.4; <1
- Nc1nc(=O)[nH]cc1O: N=C1N=C(O)NCC1=O; 16.2; 16.7; <1
- Nc1nc(=O)[nH]cc1OC(F)(F)F: N=c1nc(O)[nH]cc1OC(F)(F)F; 16.8; 17.4; <1
- Nc1nc(=O)[nH]cc1OC(F)(F)F: Nc1nc(O)ncc1OC(F)(F)F; -2.0; -1.2; 88
- Nc1nc(=O)[nH]cc1OC(F)(F)F: N=c1[nH]c(O)ncc1OC(F)(F)F; 10.7; 11.7; <1
- Nc1nc(=O)[nH]cc1OC(F)(F)F: Nc1[nH]c(=O)ncc1OC(F)(F)F; 7.2; 7.7; <1
- Nc1nc(=O)[nH]cc1[N+](=O)[O-]: NC1=NC(=O)N=CC1[N+](=O)[O-]; 26.0; 25.6; <1
- Nc1nc(=O)[nH]cc1[N+](=O)[O-]: N=c1[nH]c(O)ncc1[N+](=O)[O-]; 14.1; 14.3; <1
- Nc1nc(=O)[nH]cc1[N+](=O)[O-]: Nc1nc(O)ncc1[N+](=O)[O-]; -1.7; -1.5; 93
- Nc1nc(=O)[nH]cc1[N+](=O)[O-]: NC1=NC(=O)N=CC1=[N+]([O-])O; 26.7; 26.3; <1